Reaction enthalpies from bond strengths (calculated, gas phase, 298.15 K, bond dissociation enthalpies in kcal/mol, from a machine-learned potential, ±0.4 kcal/mol):

CS(=O)(=O)CF + ammonia (N) → CS(=O)(=O)C(N)F + hydrogen ([H][H])
Broken: C-H in CS(=O)(=O)CF 100.8, N-H in ammonia (N) 107.2
Formed: C-N in CS(=O)(=O)C(N)F 96.8, H-H in hydrogen ([H][H]) 104.1
ΔH = 208.0 - 200.9 = 7.1 kcal/mol